Conformers, computed (isolated molecules, atoms numbered as in the SMILES, hydrogens last, ±0.1 kcal/mol)

NC(=O)[C@@H]1NCCCC[C@H]1OC(=O)n1cnnn1

conformer: shape, relative energy (kcal/mol)
- 1: H19-N1-C2-O3 -173°; N1-C2-C4-N5 -31°; C9-C10-O11-C12 -97°; C10-O11-C12-O13 8°; O11-C12-N14-C15 -180°, 0.00
- 2: H19-N1-C2-O3 -175°; N1-C2-C4-N5 -24°; C9-C10-O11-C12 -107°; C10-O11-C12-O13 13°; O11-C12-N14-C15 179°, 0.49
- 3: H19-N1-C2-O3 -173°; N1-C2-C4-N5 -28°; C9-C10-O11-C12 -92°; C10-O11-C12-O13 12°; O11-C12-N14-C15 15°, 1.34
- 4: H19-N1-C2-O3 -3°; N1-C2-C4-N5 -39°; C9-C10-O11-C12 -106°; C10-O11-C12-O13 13°; O11-C12-N14-C15 -178°, 2.00
- 5: H19-N1-C2-O3 -175°; N1-C2-C4-N5 -22°; C9-C10-O11-C12 -94°; C10-O11-C12-O13 14°; O11-C12-N14-C15 15°, 2.03

NC(=O)[C@@H]1NCNC[C@]1(Oc1nc2ccnnc2[nH]1)OC(F)(F)F

- 1: H25-N1-C2-O3 -162°; N1-C2-C4-N5 18°; C8-C9-O10-C11 60°; C9-O10-C11-N12 -11°; C8-C9-O20-C21 73°; hydrogen bond N7-H···N12 2.21 Å, 0.00
- 2: H25-N1-C2-O3 177°; N1-C2-C4-N5 -22°; C8-C9-O10-C11 -51°; C9-O10-C11-N12 25°; C8-C9-O20-C21 62°; C2 on C4 equatorial; O10 on C9 equatorial; O20 on C9 axial, 0.79
- 3: H25-N1-C2-O3 11°; N1-C2-C4-N5 164°; C8-C9-O10-C11 49°; C9-O10-C11-N12 9°; C8-C9-O20-C21 40°; hydrogen bond N7-H···N12 2.16 Å, 0.85
- 4: H25-N1-C2-O3 -2°; N1-C2-C4-N5 -24°; C8-C9-O10-C11 -109°; C9-O10-C11-N12 68°; C8-C9-O20-C21 -159°; C2 on C4 equatorial; O10 on C9 equatorial; O20 on C9 axial; hydrogen bond N19-H···O3 2.22 Å, 1.54
- 5: H25-N1-C2-O3 6°; N1-C2-C4-N5 3°; C8-C9-O10-C11 70°; C9-O10-C11-N12 -13°; C8-C9-O20-C21 50°, 1.92

NC(=O)[C@@H]1NCSC[C@H]1[N+](=O)[O-]

- 1: H13-N1-C2-O3 1°; N1-C2-C4-N5 -30°; C8-C9-N10-O11 -53°; C2 on C4 axial; N10 on C9 axial, 0.00
- 2: H13-N1-C2-O3 -169°; N1-C2-C4-N5 -44°; C8-C9-N10-O11 86°; C2 on C4 equatorial; N10 on C9 equatorial, 2.84

NC(=O)[C@@H]1NCc2ccnc(B(O)O)c2N1

- 1: H17-N1-C2-O3 1°; N1-C2-C4-N5 -27°; N10-C11-B12-O13 -1°; C11-B12-O13-H25 0°; C11-B12-O14-H26 -179°; hydrogen bond O13-H···N10 2.17 Å; hydrogen bond N16-H···O14 2.08 Å, 0.00
- 2: H17-N1-C2-O3 -3°; N1-C2-C4-N5 -38°; N10-C11-B12-O13 1°; C11-B12-O13-H25 0°; C11-B12-O14-H26 178°; hydrogen bond O13-H···N10 2.16 Å; hydrogen bond N16-H···O14 2.07 Å, 1.27
- 3: H17-N1-C2-O3 -166°; N1-C2-C4-N5 19°; N10-C11-B12-O13 -2°; C11-B12-O13-H25 0°; C11-B12-O14-H26 -179°; hydrogen bond O13-H···N10 2.17 Å; hydrogen bond N16-H···O14 2.06 Å, 3.93
- 4: H17-N1-C2-O3 166°; N1-C2-C4-N5 -94°; N10-C11-B12-O13 1°; C11-B12-O13-H25 0°; C11-B12-O14-H26 179°; hydrogen bond O13-H···N10 2.16 Å; hydrogen bond N16-H···O14 2.04 Å, 7.16

NC(=O)[C@@H]1O[C@@H](O)[C@@H](C(F)F)[C@@]1(Cl)C(=O)NC[C@@H](O)C(F)(F)F

- 1: H24-N1-C2-O3 -3°; N1-C2-C4-O5 -1°; O5-C6-O7-H28 -70°; C6-C8-C9-F10 -179°; C8-C12-C14-O15 55°; hydrogen bond O19-H···O3 1.88 Å, 0.00
- 2: H24-N1-C2-O3 176°; N1-C2-C4-O5 5°; O5-C6-O7-H28 81°; C6-C8-C9-F10 170°; C8-C12-C14-O15 41°; hydrogen bond O7-H···O15 1.90 Å; hydrogen bond O19-H···O15 1.86 Å, 2.37
- 3: H24-N1-C2-O3 0°; N1-C2-C4-O5 -2°; O5-C6-O7-H28 80°; C6-C8-C9-F10 -166°; C8-C12-C14-O15 64°; hydrogen bond O19-H···O3 1.90 Å, 4.79
- 4: H24-N1-C2-O3 6°; N1-C2-C4-O5 11°; O5-C6-O7-H28 78°; C6-C8-C9-F10 -59°; C8-C12-C14-O15 64°; hydrogen bond O7-H···O15 1.85 Å, 7.24
- 5: H24-N1-C2-O3 178°; N1-C2-C4-O5 5°; O5-C6-O7-H28 153°; C6-C8-C9-F10 -75°; C8-C12-C14-O15 -16°; hydrogen bond N16-H···O3 1.87 Å, 8.48

NC(=O)[C@@H]1O[C@@H](O)[C@H](C(F)F)[C@]1(Cl)C(=O)NC[C@@H](O)C(F)(F)F

- 1: H24-N1-C2-O3 -11°; N1-C2-C4-O5 -14°; O5-C6-O7-H28 -65°; C6-C8-C9-F10 65°; C8-C12-C14-O15 -60°, 0.00
- 2: H24-N1-C2-O3 -8°; N1-C2-C4-O5 -14°; O5-C6-O7-H28 -66°; C6-C8-C9-F10 63°; C8-C12-C14-O15 -61°, 1.46
- 3: H24-N1-C2-O3 -165°; N1-C2-C4-O5 -15°; O5-C6-O7-H28 -77°; C6-C8-C9-F10 -45°; C8-C12-C14-O15 -69°, 2.33
- 4: H24-N1-C2-O3 178°; N1-C2-C4-O5 12°; O5-C6-O7-H28 66°; C6-C8-C9-F10 -164°; C8-C12-C14-O15 -27°, 2.33
- 5: H24-N1-C2-O3 -174°; N1-C2-C4-O5 -27°; O5-C6-O7-H28 -72°; C6-C8-C9-F10 -49°; C8-C12-C14-O15 95°; hydrogen bond N16-H···O5 2.16 Å; hydrogen bond O19-H···O3 1.94 Å, 2.58